# Reaction enthalpies from bond strengths (calculated, isolated molecules, 298.15 K, bond dissociation enthalpies in kJ/mol, ±2 kJ/mol)

CC(=O)CN(B(O)O)C(=O)O + water (O) → acetic acid (CC(=O)O) + CN(B(O)O)C(=O)O
Broken: C-C in CC(=O)CN(B(O)O)C(=O)O 332.6, O-H in water (O) 496.4
Formed: C-O in acetic acid (CC(=O)O) 457.5, C-H in CN(B(O)O)C(=O)O 404.2
ΔH = 829.0 - 861.7 = -32.7 kJ/mol

CC(=O)NC(=O)O + hydrogen peroxide (OO) → acetic acid (CC(=O)O) + O=C(O)NO
Broken: C-N in CC(=O)NC(=O)O 432.5, O-O in hydrogen peroxide (OO) 209.5
Formed: C-O in acetic acid (CC(=O)O) 457.5, N-O in O=C(O)NO 285.4
ΔH = 642.0 - 742.9 = -100.9 kJ/mol